**Binding of pairs of molecules (computed, isolated molecules, best geometry found, against the relaxed molecules far apart, machine-learned potential, ±0.4 kJ/mol)**

pair,interaction energy (kJ/mol)
P/C=C/[C@@H]1CO1 with CN(C)C (trimethylamine),-17